**Tautomers, computed (isolated molecules, 298.15 K, from a machine-learned potential, ±1.7 kJ/mol)**

tautomer A       tautomer B      ΔH (A to B) (kJ/mol)  ΔG (A to B) (kJ/mol)
CCC=CCC(O)=CF    CCCC=CC(=O)CF   -45.1                 -47.9
CCC=CC=C(O)CF    CCCC=CC(=O)CF   -24.7                 -27.2
CCC=CCC(=O)CF    CCCC=CC(=O)CF   -6.1                  -6.4
CCCC=CC(O)=CF    CCCC=CC(=O)CF   -32.0                 -35.8
NCC=S            N=CCS           -23.8                 -24.3
NC=CS            N=CCS           5.8                   5.8
O=CCSC(O)=CF     O=CCSC(=O)CF    -78.4                 -83.2
OC=CSC(O)=CF     O=CCSC(=O)CF    -91.3                 -94.3
O=C(CF)SC=CO     O=CCSC(=O)CF    -25.9                 -27.6
NC(O)=C1CCCC1S   NC(=O)C1CCCC1S  -82.9                 -84.1
N=C(O)C1CCCC1S   NC(=O)C1CCCC1S  -54.1                 -54.5
OCC=C1NC=CO1     OCCc1ncco1      -102.1                -101.3
O=c1cc[nH]cc1CO  OCc1cnccc1O     -5.0                  -4.7
O=C1C=CN=CC1CO   OCc1cnccc1O     -86.3                 -84.2